## Isomers, computed (isolated molecules, 298.15 K, ±0.011 eV)

### C10H19NO2

isomer                                 ΔH relative to the lowest isomer listed (eV)
COC(=O)[C@@H]1CC[C@@H](CN)[C@H](C)C1   0.000
COC(=O)[C@@H]1CC[C@H](CN)[C@@H](C)C1   0.001
COC(=O)[C@@H]1CC[C@@H](CN)[C@@H](C)C1  0.047
COC(=O)[C@@H]1CC[C@H](CN)[C@H](C)C1    0.063

### C5H6OS

isomer          ΔH relative to the lowest isomer listed (eV)
C=C/C=C(\S)C=O  0.000
C=C/C=C(/S)C=O  0.160

### C17H18N2O

isomer                                  ΔH relative to the lowest isomer listed (eV)
O[C@@H](c1ccccc1)C1(/C=C/c2ccncn2)CCC1  0.000
O[C@@H](c1ccccc1)C1(/C=C\c2ccncn2)CCC1  0.009

### C15H27NOS

isomer                                                            ΔH relative to the lowest isomer listed (eV)
C[C@@H]1C[C@@H]2SC[C@H](N(C)C)[C@H]2[C@@H]2CCC[C@@H](O)[C@H]21    0.000
C[C@@H]1C[C@@H]2SC[C@@H](N(C)C)[C@@H]2[C@H]2CCC[C@@H](O)[C@H]21   0.083
C[C@@H]1C[C@@H]2SC[C@@H](N(C)C)[C@H]2[C@@H]2CCC[C@H](O)[C@@H]21   0.395
C[C@@H]1C[C@@H]2SC[C@H](N(C)C)[C@@H]2[C@@H]2CCC[C@@H](O)[C@@H]21  0.465

### C11H14N4O2S2

isomer                                               ΔH relative to the lowest isomer listed (eV)
N#Cc1n[nH]nc1S[C@@H](O)[C@@H]1CC[C@H]2OCC[C@@H]2S1   0.000
N#Cc1n[nH]nc1S[C@@H](O)[C@@H]1CC[C@@H]2OCC[C@H]2S1   0.039
N#Cc1n[nH]nc1S[C@@H](O)[C@@H]1CC[C@H]2OCC[C@H]2S1    0.051
N#Cc1n[nH]nc1S[C@@H](O)[C@@H]1CC[C@@H]2OCC[C@@H]2S1  0.071

### C12H20

isomer                            ΔH relative to the lowest isomer listed (eV)
C1CC[C@@]23CC[C@@H]2CCC[C@H]3C1   0.000
C1CC[C@@]23CC[C@@H]2CCC[C@@H]3C1  0.018
C1CC[C@@]23CC[C@H]2CCC[C@H]3C1    0.386
C1CC[C@@]23CC[C@H]2CCC[C@@H]3C1   1.232